**Calculated geometry and vibrations (gas phase, Å, at the energy minimum)**

O=C(Oc1ccccc1)[C@H]1C[C@@H]2CCCN[C@@H]2C1, C15H19NO2:

Harmonic vibrations (cm^-1): 12, 18, 33, 51, 92, 138, 161, 187, 246, 260, 292, 320, 377, 398, 408, 417, 432, 490, 507, 550, 593, 622, 622, 660, 700, 719, 740, 758, 772, 803, 832, 840, 858, 870, 888, 916, 927, 945, 949, 972, 981, 1002, 1008, 1021, 1042, 1045, 1056, 1076, 1083, 1095, 1116, 1132, 1172, 1175, 1179, 1185, 1190, 1196, 1222, 1236, 1237, 1287, 1296, 1303, 1309, 1323, 1326, 1345, 1348, 1357, 1374, 1383, 1394, 1406, 1428, 1483, 1487, 1490, 1494, 1500, 1504, 1520, 1530, 1644, 1649, 1809, 2947, 3016, 3037, 3037, 3042, 3059, 3069, 3075, 3082, 3090, 3090, 3109, 3124, 3188, 3196, 3206, 3212, 3217, 3539
Zero-point energy: 838 kJ/mol
Entropy at 298.15 K (vibrations below 60 cm^-1 counted as 60): 518.2 J/(mol K)
Rotational constants (GHz): 1.573, 0.166, 0.164

37
O=C(Oc1ccccc1)[C@H]1C[C@@H]2CCCN[C@@H]2C1
O 0.1668 0.3315 -2.0037
C 0.1975 -0.4910 -1.1311
O 0.9713 -1.6130 -1.1777
C 1.8230 -1.7641 -2.2694
C 2.8385 -0.8506 -2.5082
C 3.7104 -1.0783 -3.5654
C 3.5660 -2.2068 -4.3671
C 2.5443 -3.1127 -4.1091
C 1.6635 -2.8930 -3.0547
C -0.5360 -0.4274 0.1792
C 0.4515 0.0874 1.2753
C -0.3340 1.1343 2.0611
C -1.1919 0.5202 3.1654
C -2.1982 1.5354 3.6951
C -3.0618 2.0550 2.5575
N -2.2088 2.6694 1.5478
C -1.2093 1.7772 0.9814
C -1.6997 0.5756 0.1539
H 2.9349 0.0244 -1.8831
H 4.5032 -0.3712 -3.7628
H 4.2465 -2.3772 -5.1883
H 2.4281 -3.9908 -4.7278
H 0.8628 -3.5838 -2.8344
H -0.8701 -1.4341 0.4223
H 1.3154 0.5573 0.8011
H 0.8229 -0.7249 1.8977
H 0.3263 1.8821 2.5038
H -0.5475 0.1536 3.9665
H -1.7306 -0.3499 2.7757
H -1.6679 2.3779 4.1444
H -2.8281 1.0871 4.4645
H -3.6697 1.2251 2.1670
H -3.7513 2.8168 2.9199
H -2.7656 3.0806 0.8114
H -0.5641 2.3816 0.3389
H -2.5803 0.1300 0.6152
H -1.9581 0.8661 -0.8623

O=C(Oc1ccccc1)[C@H]1C[C@H]2CCCN[C@H]3CC[C@@]23CN1, C18H24N2O2:

Harmonic vibrations (cm^-1): 20, 24, 34, 61, 91, 111, 125, 148, 170, 182, 231, 263, 267, 286, 314, 319, 351, 370, 408, 415, 418, 433, 476, 497, 511, 529, 548, 573, 592, 622, 631, 700, 708, 727, 741, 766, 779, 788, 801, 833, 838, 841, 870, 872, 911, 926, 943, 949, 955, 969, 975, 982, 1003, 1009, 1018, 1024, 1043, 1045, 1074, 1081, 1096, 1099, 1120, 1130, 1138, 1153, 1172, 1173, 1179, 1187, 1192, 1217, 1226, 1235, 1237, 1252, 1263, 1271, 1280, 1295, 1299, 1309, 1323, 1334, 1344, 1349, 1362, 1372, 1380, 1391, 1393, 1401, 1409, 1433, 1477, 1483, 1484, 1486, 1491, 1494, 1500, 1504, 1512, 1516, 1530, 1644, 1649, 1815, 2979, 2992, 3011, 3017, 3021, 3026, 3041, 3050, 3053, 3058, 3070, 3072, 3074, 3076, 3078, 3103, 3133, 3187, 3195, 3205, 3213, 3223, 3510, 3555
Zero-point energy: 1051 kJ/mol
Entropy at 298.15 K (vibrations below 60 cm^-1 counted as 60): 580.0 J/(mol K)
Rotational constants (GHz): 0.811, 0.119, 0.111

46
O=C(Oc1ccccc1)[C@H]1C[C@H]2CCCN[C@H]3CC[C@@]23CN1
O -1.3806 2.6791 0.4832
C -0.7834 1.8818 1.1505
O -1.0873 1.5723 2.4376
C -2.1868 2.1961 3.0238
C -3.1628 1.3722 3.5590
C -4.2423 1.9449 4.2226
C -4.3357 3.3267 4.3401
C -3.3442 4.1369 3.7957
C -2.2581 3.5765 3.1340
C 0.3527 1.0227 0.6598
C -0.2301 -0.3189 0.1865
C 0.8445 -1.1817 -0.4750
C 0.2867 -2.5567 -0.8499
C 1.3373 -3.6646 -0.8746
C 2.3471 -3.5900 -2.0077
N 3.1216 -2.3546 -2.0066
C 2.4832 -1.1575 -2.5202
C 1.4301 -1.1836 -3.6622
C 0.5762 -0.1734 -2.8646
C 1.4785 -0.3871 -1.6178
C 2.0514 0.9041 -1.0422
N 1.0770 1.7486 -0.3664
H -3.0661 0.3011 3.4569
H -5.0074 1.3100 4.6456
H -5.1753 3.7714 4.8544
H -3.4138 5.2114 3.8851
H -1.4851 4.1945 2.7041
H 1.0314 0.8301 1.4940
H -1.0396 -0.1234 -0.5241
H -0.6610 -0.8487 1.0389
H 1.6368 -1.3486 0.2656
H -0.2454 -2.5112 -1.8048
H -0.4643 -2.8283 -0.1035
H 0.8311 -4.6305 -0.9446
H 1.8773 -3.6526 0.0752
H 1.8314 -3.7623 -2.9608
H 3.0580 -4.4080 -1.8873
H 3.9864 -2.5065 -2.5041
H 3.2914 -0.4728 -2.7877
H 1.7806 -0.8707 -4.6438
H 0.9300 -2.1432 -3.7656
H -0.4773 -0.4263 -2.7550
H 0.6439 0.8443 -3.2499
H 2.5094 1.4931 -1.8391
H 2.8432 0.6533 -0.3281
H 0.4094 2.1304 -1.0272

O=C(Oc1ccccc1)[C@H]1C[C@H]2CCCN[C@@H]3CC[C@]23CN1, C18H24N2O2:

Harmonic vibrations (cm^-1): 15, 22, 39, 60, 78, 95, 136, 165, 179, 217, 220, 259, 269, 285, 306, 333, 363, 375, 397, 407, 417, 436, 470, 473, 507, 522, 561, 589, 616, 623, 639, 699, 724, 734, 740, 750, 766, 792, 802, 832, 837, 841, 859, 868, 898, 913, 926, 950, 964, 968, 978, 981, 997, 1002, 1010, 1021, 1032, 1044, 1067, 1081, 1094, 1096, 1117, 1134, 1149, 1159, 1172, 1178, 1179, 1187, 1200, 1210, 1225, 1236, 1242, 1250, 1260, 1268, 1277, 1283, 1293, 1312, 1323, 1340, 1348, 1356, 1360, 1370, 1385, 1388, 1392, 1405, 1415, 1425, 1474, 1484, 1486, 1488, 1491, 1492, 1495, 1508, 1509, 1511, 1530, 1645, 1649, 1816, 2963, 2968, 3009, 3022, 3027, 3033, 3040, 3045, 3054, 3060, 3066, 3070, 3076, 3082, 3086, 3108, 3125, 3187, 3195, 3205, 3212, 3216, 3516, 3545
Zero-point energy: 1051 kJ/mol
Entropy at 298.15 K (vibrations below 60 cm^-1 counted as 60): 579.5 J/(mol K)
Rotational constants (GHz): 0.704, 0.133, 0.125

46
O=C(Oc1ccccc1)[C@H]1C[C@H]2CCCN[C@@H]3CC[C@]23CN1
O 2.6191 -0.4175 -0.5836
C 1.9952 0.5981 -0.4553
O 2.1312 1.6876 -1.2563
C 3.0279 1.5950 -2.3194
C 4.0875 2.4855 -2.3386
C 4.9639 2.4688 -3.4186
C 4.7742 1.5662 -4.4583
C 3.7023 0.6795 -4.4200
C 2.8187 0.6896 -3.3479
C 0.9110 0.8264 0.5654
C -0.4471 0.5297 -0.0908
C -1.5649 0.6049 0.9504
C -2.9554 0.5376 0.3157
C -3.2813 -0.6955 -0.5168
C -3.2268 -2.0071 0.2511
N -1.8572 -2.3957 0.5717
C -1.2984 -1.9242 1.8231
C -2.1211 -2.0904 3.1348
C -2.3035 -0.5586 3.2184
C -1.2681 -0.3825 2.0807
C 0.0941 -0.0045 2.6751
N 1.1946 0.0057 1.7279
H 4.2142 3.1764 -1.5180
H 5.7931 3.1609 -3.4440
H 5.4577 1.5525 -5.2949
H 3.5527 -0.0244 -5.2259
H 1.9860 0.0033 -3.3022
H 0.9323 1.8766 0.8674
H -0.6295 1.2460 -0.8959
H -0.4201 -0.4737 -0.5225
H -1.5051 1.5992 1.4167
H -3.0619 1.4203 -0.3206
H -3.7100 0.6424 1.0991
H -4.2899 -0.5738 -0.9199
H -2.6043 -0.7725 -1.3696
H -3.8676 -1.9396 1.1414
H -3.6471 -2.7939 -0.3758
H -1.7745 -3.4020 0.5472
H -0.3021 -2.3667 1.8857
H -1.5317 -2.5056 3.9500
H -3.0357 -2.6734 3.0392
H -3.3094 -0.2404 2.9521
H -2.0312 -0.0886 4.1639
H 0.0111 0.9963 3.1124
H 0.3504 -0.6872 3.4879
H 1.4266 -0.9311 1.4178

O=C(Oc1ccccc1)[C@H]1CC[C@@H]2CCCC[C@H]2C1, C17H22O2:

Harmonic vibrations (cm^-1): 15, 25, 38, 49, 95, 128, 134, 176, 215, 233, 271, 297, 334, 342, 346, 404, 413, 418, 437, 456, 493, 505, 513, 561, 587, 623, 700, 726, 747, 771, 797, 817, 837, 841, 852, 861, 877, 896, 922, 932, 946, 964, 981, 998, 1002, 1015, 1022, 1026, 1044, 1058, 1074, 1078, 1094, 1102, 1122, 1140, 1151, 1161, 1170, 1172, 1183, 1193, 1224, 1237, 1249, 1277, 1285, 1298, 1304, 1321, 1323, 1339, 1341, 1347, 1351, 1369, 1374, 1382, 1385, 1390, 1403, 1406, 1417, 1484, 1488, 1490, 1492, 1493, 1496, 1504, 1508, 1529, 1645, 1648, 1811, 2967, 2978, 3006, 3008, 3012, 3014, 3017, 3022, 3041, 3047, 3061, 3061, 3068, 3074, 3074, 3079, 3092, 3186, 3195, 3204, 3210, 3215
Zero-point energy: 943 kJ/mol
Entropy at 298.15 K (vibrations below 60 cm^-1 counted as 60): 540.7 J/(mol K)
Rotational constants (GHz): 1.122, 0.148, 0.139

41
O=C(Oc1ccccc1)[C@H]1CC[C@@H]2CCCC[C@H]2C1
O -0.9058 -0.9309 2.4390
C -0.7397 0.0211 1.7289
O -1.6221 1.0587 1.6403
C -2.7981 0.9615 2.3796
C -3.7617 0.0221 2.0464
C -4.9555 0.0045 2.7570
C -5.1769 0.9182 3.7834
C -4.1979 1.8516 4.1030
C -2.9980 1.8758 3.3996
C 0.4141 0.2400 0.7877
C 1.6460 -0.5432 1.2233
C 2.7802 -0.3586 0.2223
C 2.3653 -0.7599 -1.1886
C 3.4977 -0.5704 -2.1921
C 3.0756 -0.9686 -3.6020
C 1.8318 -0.2006 -4.0365
C 0.6973 -0.3875 -3.0356
C 1.1206 0.0148 -1.6268
C -0.0151 -0.1700 -0.6276
H -3.5727 -0.6824 1.2497
H -5.7137 -0.7233 2.5069
H -6.1083 0.9021 4.3306
H -4.3646 2.5626 4.8996
H -2.2232 2.5929 3.6287
H 0.6347 1.3106 0.7783
H 1.3798 -1.5995 1.2978
H 1.9558 -0.2269 2.2202
H 3.0937 0.6911 0.2116
H 3.6496 -0.9422 0.5319
H 2.0968 -1.8258 -1.1742
H 4.3698 -1.1477 -1.8763
H 3.7980 0.4833 -2.1874
H 3.8925 -0.7969 -4.3044
H 2.8602 -2.0411 -3.6218
H 2.0744 0.8642 -4.1067
H 1.5158 -0.5193 -5.0309
H -0.1785 0.1918 -3.3373
H 0.3923 -1.4397 -3.0239
H 1.3880 1.0811 -1.6436
H -0.3120 -1.2244 -0.6125
H -0.8863 0.4109 -0.9373